**Electron affinities of radicals, calculated (gas phase, 298.15 K, machine-learned potential, ±1.9 kJ/mol)**

radical: anion | electron affinity (kJ/mol)
- [CH2]C(=O)CC#[N+][O-]: [CH2-]C(=O)CC#[N+][O-] | 244
- CC(=O)[CH]C#[N+][O-]: CC(=O)[CH-]C#[N+][O-] | 251
- COC1CC1[CH]C(C)=O: COC1CC1[CH-]C(C)=O | 171
- [CH2]C(=O)CC1CC1OC: [CH2-]C(=O)CC1CC1OC | 196
- [CH2]C(=O)CC(C)CS: [CH2-]C(=O)CC(C)CS | 203
- CC(=O)[CH]C(C)CS: CC(=O)[CH-]C(C)CS | 197
- CC(=O)CC(C)C[S]: CC(=O)CC(C)C[S-] | 226